**Reaction energies (computed, isolated molecules, 298.15 K, ±0.02 to 0.05 eV)**

{"reaction": "Oc1ccnnc1CC1CCOC1 + ClCl → Oc1c(Cl)cnnc1CC1CCOC1 + Cl", "type": "chlorination of the aromatic ring", "heat_of_reaction_ev": -1.106}
{"reaction": "Oc1ccnnc1CC1CCOC1 + ClCl → Oc1cc(Cl)nnc1CC1CCOC1 + Cl", "type": "chlorination of the aromatic ring", "heat_of_reaction_ev": -1.279}
{"reaction": "Oc1ccnnc1CC1CCOC1 + ClCl → Oc1ccnnc1C(Cl)C1CCOC1 + Cl", "type": "chlorination of a saturated carbon", "heat_of_reaction_ev": -1.151}
{"reaction": "Oc1ccnnc1CC1CCOC1 + C → CC1CCOC1 + Cc1nnccc1O", "type": "exchange of groups with methane", "heat_of_reaction_ev": 0.292}
{"reaction": "N#Cc1ccc(CCC(N)Br)cc1 + Cl → N#Cc1ccc(CCC(N)Cl)cc1 + Br", "type": "exchange of bromine for chlorine", "heat_of_reaction_ev": 0.064}
{"reaction": "N#Cc1ccc(CCC(N)Br)cc1 + ClCl → N#Cc1ccc(CCC(N)Br)c(Cl)c1 + Cl", "type": "chlorination of the aromatic ring", "heat_of_reaction_ev": -1.218}
{"reaction": "N#Cc1ccc(CCC(N)Br)cc1 + C → C#N + Cc1ccc(CCC(N)Br)cc1", "type": "exchange of groups with methane", "heat_of_reaction_ev": 0.377}
{"reaction": "N#Cc1ccc(CCC(N)Br)cc1 + ClCl → N#Cc1ccc(C(Cl)CC(N)Br)cc1 + Cl", "type": "chlorination of a saturated carbon", "heat_of_reaction_ev": -1.257}
{"reaction": "CC(=O)OC(CC(F)(F)F)C1CC1 + ClCl → CC(=O)OC(CC(F)(F)F)C1CC1Cl + Cl", "type": "chlorination of a saturated carbon", "heat_of_reaction_ev": -1.171}
{"reaction": "CC(=O)OC(CC(F)(F)F)C1CC1 + ClCl → O=C(CCl)OC(CC(F)(F)F)C1CC1 + Cl", "type": "chlorination of a saturated carbon", "heat_of_reaction_ev": -0.996}
{"reaction": "CC(=O)OC(CC(F)(F)F)C1CC1 + [H][H] → CC(=O)OC(CC(F)(F)F)C(C)C", "type": "opening of the three-membered ring with hydrogen", "heat_of_reaction_ev": -1.596}
{"reaction": "CC(=O)OC(CC(F)(F)F)C1CC1 + [H][H] → CCCC(CC(F)(F)F)OC(C)=O", "type": "opening of the three-membered ring with hydrogen", "heat_of_reaction_ev": -1.546}
{"reaction": "CC#CCSSCC + C → CC + CC#CCSSC", "type": "exchange of groups with methane", "heat_of_reaction_ev": 0.174}
{"reaction": "CC#CCSSCC + ClCl → CC#CCSSCCCl + Cl", "type": "chlorination of a saturated carbon", "heat_of_reaction_ev": -1.251}
{"reaction": "CC#CCSSCC + [H][H] → CC#CCS + CCS", "type": "cleavage of the disulfide with hydrogen", "heat_of_reaction_ev": -0.138}
{"reaction": "CC#CCSSCC + [H][H] → CC=CCSSCC", "type": "hydrogenation of the C#C bond to C=C", "heat_of_reaction_ev": -1.732}
{"reaction": "C=C(C)CC(=O)OCOC(C)=O + C → C=CCC(=O)OCOC(C)=O + CC", "type": "exchange of groups with methane", "heat_of_reaction_ev": 0.272}
{"reaction": "C=C(C)CC(=O)OCOC(C)=O + Cl → CC(=O)OCOC(=O)CC(C)(C)Cl", "type": "addition of hydrogen chloride to the C=C bond", "heat_of_reaction_ev": -0.745}
{"reaction": "C=C(C)CC(=O)OCOC(C)=O + Br → CC(=O)OCOC(=O)CC(C)(C)Br", "type": "addition of hydrogen bromide to the C=C bond", "heat_of_reaction_ev": -0.792}
{"reaction": "C=C(C)CC(=O)OCOC(C)=O + Br → CC(=O)OCOC(=O)CC(C)CBr", "type": "addition of hydrogen bromide to the C=C bond", "heat_of_reaction_ev": -0.736}
{"reaction": "COC(=O)N1CCC(CO)C1 + ClCl → COC(=O)N1CCC(C(O)Cl)C1 + Cl", "type": "chlorination of a saturated carbon", "heat_of_reaction_ev": -1.501}
{"reaction": "COC(=O)N1CCC(CO)C1 → C=C1CCN(C(=O)OC)C1 + O", "type": "loss of water", "heat_of_reaction_ev": 0.357}
{"reaction": "COC(=O)N1CCC(CO)C1 → COC(=O)N1CCC(C=O)C1 + [H][H]", "type": "loss of hydrogen from the alcohol", "heat_of_reaction_ev": 0.752}
{"reaction": "COC(=O)N1CCC(CO)C1 + ClCl → COC(=O)N1CC(CO)CC1Cl + Cl", "type": "chlorination of a saturated carbon", "heat_of_reaction_ev": -1.447}
{"reaction": "COC(=O)C1CC(N(C)C)OC1=O + O → CN(C)C1CC(C(=O)O)C(=O)O1 + CO", "type": "hydrolysis of the C(=O)-O bond", "heat_of_reaction_ev": 0.174}
{"reaction": "COC(=O)C1CC(N(C)C)OC1=O + ClCl → COC(=O)C1C(=O)OC(N(C)C)C1Cl + Cl", "type": "chlorination of a saturated carbon", "heat_of_reaction_ev": -1.120}
{"reaction": "COC(=O)C1CC(N(C)C)OC1=O + ClCl → COC(=O)C1(Cl)CC(N(C)C)OC1=O + Cl", "type": "chlorination of a saturated carbon", "heat_of_reaction_ev": -1.039}
{"reaction": "COC(=O)C1CC(N(C)C)OC1=O + C → CC1CC(N(C)C)OC1=O + COC=O", "type": "exchange of groups with methane", "heat_of_reaction_ev": 0.295}
{"reaction": "C=CCOC=Cc1ccc([N+](=O)[O-])cc1 + C → C=CC + COC=Cc1ccc([N+](=O)[O-])cc1", "type": "exchange of groups with methane", "heat_of_reaction_ev": 0.183}
{"reaction": "C=CCOC=Cc1ccc([N+](=O)[O-])cc1 + Cl → CC(Cl)COC=Cc1ccc([N+](=O)[O-])cc1", "type": "addition of hydrogen chloride to the C=C bond", "heat_of_reaction_ev": -0.764}
{"reaction": "C=CCOC=Cc1ccc([N+](=O)[O-])cc1 + BrBr → C=CCOC(Br)C(Br)c1ccc([N+](=O)[O-])cc1", "type": "addition of bromine to the C=C bond", "heat_of_reaction_ev": -1.052}
{"reaction": "C=CCOC=Cc1ccc([N+](=O)[O-])cc1 + [H][H] → C=CCOCCc1ccc([N+](=O)[O-])cc1", "type": "hydrogenation of the C=C bond", "heat_of_reaction_ev": -1.006}
{"reaction": "CS(=O)(=O)C(CS)CCCN + ClCl → CS(=O)(=O)C(CS)C(Cl)CCN + Cl", "type": "chlorination of a saturated carbon", "heat_of_reaction_ev": -1.187}
{"reaction": "CS(=O)(=O)C(CS)CCCN + ClCl → CS(=O)(=O)C(CS)CC(Cl)CN + Cl", "type": "chlorination of a saturated carbon", "heat_of_reaction_ev": -1.326}
{"reaction": "CS(=O)(=O)C(CS)CCCN + C → CC(CCCN)S(C)(=O)=O + CS", "type": "exchange of groups with methane", "heat_of_reaction_ev": 0.130}
{"reaction": "CS(=O)(=O)C(CS)CCCN + C → CCCCN + CS(=O)(=O)CCS", "type": "exchange of groups with methane", "heat_of_reaction_ev": 0.243}
{"reaction": "CC(=O)Oc1ccc2c(S(C)(=O)=O)c[nH]c2c1 + O[N+](=O)[O-] → CC(=O)Oc1cc2[nH]cc(S(C)(=O)=O)c2cc1[N+](=O)[O-] + O", "type": "nitration of the aromatic ring with nitric acid", "heat_of_reaction_ev": -1.124}
{"reaction": "CC(=O)Oc1ccc2c(S(C)(=O)=O)c[nH]c2c1 + ClCl → CC(=O)Oc1ccc2c(S(=O)(=O)CCl)c[nH]c2c1 + Cl", "type": "chlorination of a saturated carbon", "heat_of_reaction_ev": -1.028}
{"reaction": "CC(=O)Oc1ccc2c(S(C)(=O)=O)c[nH]c2c1 + ClCl → CS(=O)(=O)c1c[nH]c2cc(OC(=O)CCl)ccc12 + Cl", "type": "chlorination of a saturated carbon", "heat_of_reaction_ev": -0.984}
{"reaction": "CC(=O)Oc1ccc2c(S(C)(=O)=O)c[nH]c2c1 + O[N+](=O)[O-] → CC(=O)Oc1cc([N+](=O)[O-])c2c(S(C)(=O)=O)c[nH]c2c1 + O", "type": "nitration of the aromatic ring with nitric acid", "heat_of_reaction_ev": -1.072}
{"reaction": "C=Cc1nc(NC(C)=O)cs1 + Br → CC(=O)Nc1csc(CCBr)n1", "type": "addition of hydrogen bromide to the C=C bond", "heat_of_reaction_ev": -0.627}
{"reaction": "C=Cc1nc(NC(C)=O)cs1 + [H][H] → CCc1nc(NC(C)=O)cs1", "type": "hydrogenation of the C=C bond", "heat_of_reaction_ev": -1.232}
{"reaction": "C=Cc1nc(NC(C)=O)cs1 + Cl → CC(=O)Nc1csc(CCCl)n1", "type": "addition of hydrogen chloride to the C=C bond", "heat_of_reaction_ev": -0.536}
{"reaction": "C=Cc1nc(NC(C)=O)cs1 + C=CC=C → CC(=O)Nc1csc(C2CC=CCC2)n1", "type": "Diels-Alder reaction with 1,3-butadiene", "heat_of_reaction_ev": -1.655}
{"reaction": "CC(=O)OC1CCC(N)C1 + O → CC(=O)O + NC1CCC(O)C1", "type": "hydrolysis of the C(=O)-O bond", "heat_of_reaction_ev": 0.082}
{"reaction": "CC(=O)OC1CCC(N)C1 + C → CC + NC1CCC(OC=O)C1", "type": "exchange of groups with methane", "heat_of_reaction_ev": 0.448}
{"reaction": "CC(=O)OC1CCC(N)C1 + ClCl → NC1CCC(OC(=O)CCl)C1 + Cl", "type": "chlorination of a saturated carbon", "heat_of_reaction_ev": -1.011}
{"reaction": "CC(=O)OC1CCC(N)C1 + ClCl → CC(=O)OC1CCC(N)(Cl)C1 + Cl", "type": "chlorination of a saturated carbon", "heat_of_reaction_ev": -1.590}